Electron affinities of radicals (calculated, gas phase, 298.15 K, machine-learned potential, ±0.5 kcal/mol)

radical: anion; electron affinity (kcal/mol)
CC#CC1COC(=O)[C]1F: CC#CC1COC(=O)[C-]1F; 44.5
CC#CC1COC(=O)[C]1C#N: CC#CC1COC(=O)[C-]1C#N; 68.0